Computed geometry (gas phase, Å, at the energy minimum)

18
C6H8N2O2
N -0.36 2.29 -2.30
O 0.43 4.06 -1.13
C 0.58 -0.11 1.21
C 0.20 0.68 0.05
H 1.14 2.45 0.70
H -0.34 1.30 -2.44
H -0.39 0.18 -0.70
H 0.65 -1.85 2.34
C 0.31 -1.41 1.42
H 1.14 0.42 1.97
H -0.47 -3.77 1.94
C -0.44 -2.29 0.49
H -1.24 -4.16 0.45
O -0.81 -1.97 -0.63
H -0.50 2.89 -3.09
C 0.22 2.86 -1.20
N -0.68 -3.53 0.99
C 0.57 1.96 -0.07
SMILES: NC(=O)/C=C\C=C\C(N)=O

24
C9H13NO
C 0.53 -0.93 0.36
C -0.90 -3.20 -1.86
H -0.75 1.26 -0.55
H -0.86 -0.64 -1.25
H -0.79 -4.27 -1.96
N 0.70 4.60 1.99
H -1.60 -2.84 -2.62
H -0.03 5.13 1.55
H -2.29 -2.40 -0.24
H 1.19 5.00 2.78
C 0.65 0.33 0.82
H 1.31 0.53 1.65
O 1.63 2.60 2.43
C 0.38 -2.33 -1.82
H -0.61 3.47 0.16
C 0.85 3.26 1.77
H 0.71 -1.86 -2.74
H 1.21 -2.88 -1.38
C -1.25 -2.63 -0.47
C -0.07 1.46 0.27
C -0.30 -1.44 -0.75
H -0.84 -3.26 0.33
H 1.12 -1.70 0.86
C 0.00 2.74 0.67
SMILES: NC(=O)/C=C\C=C/C1CCC1

24
C9H13NO
H 1.17 4.62 -0.94
H 0.15 0.47 -1.75
O -0.66 -2.67 2.10
H -0.62 2.96 -1.46
H -1.46 -5.37 0.68
H -0.41 -1.81 -1.84
C -0.86 -3.45 1.18
H -1.22 3.29 0.17
H 0.39 1.63 1.10
H -0.94 -3.92 -0.96
H 1.99 2.31 -1.42
C -0.45 -1.90 -0.76
C 0.13 0.46 -0.66
C -0.16 -0.68 -0.02
H -1.35 -5.02 2.37
C -0.34 3.02 -0.41
C 1.74 2.50 -0.38
C 0.96 3.83 -0.23
H -0.18 -0.73 1.06
C 0.44 1.75 0.01
C -0.76 -3.11 -0.26
H 1.04 4.22 0.78
H 2.62 2.34 0.24
N -1.20 -4.75 1.42
SMILES: NC(=O)/C=C\C=C\C1CCC1